## Bond strengths (calculated, isolated molecules, 298.15 K, from a machine-learned potential, ±0.02 eV)

### CC(C)(C)c1ccc(CN)cc1C(C)(C)C

bond	radicals formed	bond dissociation enthalpy (eV)
C-H	CC(C)(C)c1c[c]c(CN)cc1C(C)(C)C + [H]	4.873
C-H	CC(C)(C)c1[c]cc(CN)cc1C(C)(C)C + [H]	4.611
C-H	CC(C)(C)c1[c]c(CN)ccc1C(C)(C)C + [H]	4.602
N-H	CC(C)(C)c1ccc(C[NH])cc1C(C)(C)C + [H]	4.331
C-H	[CH2]C(C)(C)c1ccc(CN)cc1C(C)(C)C + [H]	4.216
C-H	[CH2]C(C)(C)c1cc(CN)ccc1C(C)(C)C + [H]	4.215
C-C	CC(C)(C)c1c[c]ccc1C(C)(C)C + [CH2]N	4.138
C-H	CC(C)(C)c1ccc([CH]N)cc1C(C)(C)C + [H]	3.481
C-C	C[C](C)C + CC(C)(C)c1[c]ccc(CN)c1	3.246
C-C	CC(C)(C)c1[c]cc(CN)cc1 + C[C](C)C	3.236
C-N	[CH2]c1ccc(C(C)(C)C)c(C(C)(C)C)c1 + [NH2]	3.168
C-C	[CH3] + C[C](C)c1ccc(CN)cc1C(C)(C)C	2.903
C-C	C[C](C)c1cc(CN)ccc1C(C)(C)C + [CH3]	2.902

### CC(C)(C)c1ccc(CN)cc1N

bond	radicals formed	bond dissociation enthalpy (eV)
C-H	CC(C)(C)c1c[c]c(CN)cc1N + [H]	4.908
C-H	CC(C)(C)c1ccc(CN)[c]c1N + [H]	4.874
C-H	CC(C)(C)c1[c]cc(CN)cc1N + [H]	4.766
C-H	[CH2]C(C)(C)c1ccc(CN)cc1N + [H]	4.336
N-H	CC(C)(C)c1ccc(C[NH])cc1N + [H]	4.327
C-N	CC(C)(C)c1[c]cc(CN)cc1 + [NH2]	4.280
C-C	CC(C)(C)c1cc[c]cc1N + [CH2]N	4.143
C-C	C[C](C)C + NCc1cc[c]c(N)c1	4.115
N-H	CC(C)(C)c1ccc(CN)cc1[NH] + [H]	3.799
C-H	CC(C)(C)c1ccc([CH]N)cc1N + [H]	3.501
C-C	[CH3] + C[C](C)c1ccc(CN)cc1N	3.260
C-N	[CH2]c1ccc(C(C)(C)C)c(N)c1 + [NH2]	3.181

### CC(C)(C)c1ccc(CO)cc1O

bond	radicals formed	bond dissociation enthalpy (eV)
C-H	CC(C)(C)c1ccc(CO)[c]c1O + [H]	4.922
C-H	CC(C)(C)c1c[c]c(CO)cc1O + [H]	4.917
C-H	CC(C)(C)c1[c]cc(CO)cc1O + [H]	4.806
C-O	CC(C)(C)c1[c]cc(CO)cc1 + [OH]	4.724
O-H	CC(C)(C)c1ccc(C[O])cc1O + [H]	4.550
C-H	[CH2]C(C)(C)c1ccc(CO)cc1O + [H]	4.424
C-C	CC(C)(C)c1cc[c]cc1O + [CH2]O	4.333
C-C	C[C](C)C + OCc1cc[c]c(O)c1	4.253
O-H	CC(C)(C)c1ccc(CO)cc1[O] + [H]	3.713
C-H	CC(C)(C)c1ccc([CH]O)cc1O + [H]	3.645
C-O	[CH2]c1ccc(C(C)(C)C)c(O)c1 + [OH]	3.538
C-C	[CH3] + C[C](C)c1ccc(CO)cc1O	3.364